Bonds broken and formed, calculated (isolated molecules, 298.15 K, bond dissociation enthalpies in kJ/mol, ±2 kJ/mol)

CC(C)C1CCC(C(F)(F)F)CC1 + N (ammonia) → NF + CC(C)C1CCC(C(F)F)CC1: ΔH 269.6 kJ/mol
  broken: F-C in CC(C)C1CCC(C(F)(F)F)CC1 535.6, N-H in N (ammonia) 448.6
  formed: F-N in NF 291.8, C-H in CC(C)C1CCC(C(F)F)CC1 422.8

C1=C(C2CC2)CC1 + S (hydrogen sulfide) → SC1=CCC1 + C1CC1 (cyclopropane): ΔH 22.8 kJ/mol
  broken: C-C in C1=C(C2CC2)CC1 473.5, S-H in S (hydrogen sulfide) 380.5
  formed: C-S in SC1=CCC1 376.5, C-H in C1CC1 (cyclopropane) 454.7

c1ccc(-c2ccccc2-c2ccccc2)cc1 + O (water) → Oc1ccccc1 (phenol) + c1ccc(-c2ccccc2)cc1 (biphenyl): ΔH 47.1 kJ/mol
  broken: C-C in c1ccc(-c2ccccc2-c2ccccc2)cc1 487.4, O-H in O (water) 496.4
  formed: C-O in Oc1ccccc1 (phenol) 465.9, C-H in c1ccc(-c2ccccc2)cc1 (biphenyl) 470.8